Conformers (calculated, gas phase, atoms numbered as in the SMILES, hydrogens last, from a machine-learned potential, ±0.4 kJ/mol):

CN[C@]1(C(=O)c2cnc[nH]2)OC[C@H](C(=O)O)[C@H]1COC(N)=O

conformer: shape | ΔE (kJ/mol)
1: C1-N2-C3-C4 63°; N2-C3-C4-O5 39°; C3-C4-C6-C7 -162°; C12-C13-C14-O15 -21°; C13-C14-O16-H33 -2°; hydrogen bond N10-H···O11 2.00 Å; hydrogen bond O16-H···O22 1.74 Å | 0.0
2: C1-N2-C3-C4 69°; N2-C3-C4-O5 -150°; C3-C4-C6-C7 171°; C12-C13-C14-O15 -95°; C13-C14-O16-H33 -176°; hydrogen bond N10-H···N2 2.08 Å | 1.7
3: C1-N2-C3-C4 -177°; N2-C3-C4-O5 -150°; C3-C4-C6-C7 171°; C12-C13-C14-O15 -99°; C13-C14-O16-H33 -176°; hydrogen bond N10-H···N2 2.09 Å | 4.9
4: C1-N2-C3-C4 56°; N2-C3-C4-O5 43°; C3-C4-C6-C7 0°; C12-C13-C14-O15 -139°; C13-C14-O16-H33 178° | 5.1
5: C1-N2-C3-C4 68°; N2-C3-C4-O5 -148°; C3-C4-C6-C7 172°; C12-C13-C14-O15 -99°; C13-C14-O16-H33 -178°; hydrogen bond N2-H···O15 2.22 Å; hydrogen bond N10-H···N2 2.06 Å | 5.7

CN[C@]1(C(=O)c2cnc[nH]2)OC[C@H](C(=O)O)[C@@H]1COC(N)=O

1: C1-N2-C3-C4 65°; N2-C3-C4-O5 30°; C3-C4-C6-C7 6°; C12-C13-C14-O15 -25°; C13-C14-O16-H33 178° | 0.0
2: C1-N2-C3-C4 62°; N2-C3-C4-O5 -141°; C3-C4-C6-C7 168°; C12-C13-C14-O15 -2°; C13-C14-O16-H33 177°; hydrogen bond N10-H···N2 2.11 Å | 2.1
3: C1-N2-C3-C4 67°; N2-C3-C4-O5 -148°; C3-C4-C6-C7 163°; C12-C13-C14-O15 89°; C13-C14-O16-H33 177°; hydrogen bond N10-H···N2 2.07 Å | 2.2
4: C1-N2-C3-C4 65°; N2-C3-C4-O5 -135°; C3-C4-C6-C7 165°; C12-C13-C14-O15 -21°; C13-C14-O16-H33 177°; hydrogen bond N10-H···N2 2.14 Å | 3.8
5: C1-N2-C3-C4 -61°; N2-C3-C4-O5 122°; C3-C4-C6-C7 2°; C12-C13-C14-O15 -156°; C13-C14-O16-H33 176°; hydrogen bond N2-H···O22 2.02 Å | 4.6

CN[C@]1(C(=O)c2cnc[nH]2)OC[C@@H](C(=O)O)[C@H]1COC(N)=O

1: C1-N2-C3-C4 61°; N2-C3-C4-O5 47°; C3-C4-C6-C7 -174°; C12-C13-C14-O15 11°; C13-C14-O16-H33 -177°; hydrogen bond N10-H···O11 2.00 Å | 0.0
2: C1-N2-C3-C4 66°; N2-C3-C4-O5 -145°; C3-C4-C6-C7 173°; C12-C13-C14-O15 135°; C13-C14-O16-H33 -179°; hydrogen bond N10-H···N2 2.12 Å | 0.7
3: C1-N2-C3-C4 69°; N2-C3-C4-O5 -152°; C3-C4-C6-C7 172°; C12-C13-C14-O15 -158°; C13-C14-O16-H33 178°; hydrogen bond N10-H···N2 2.08 Å | 6.3
4: C1-N2-C3-C4 66°; N2-C3-C4-O5 -143°; C3-C4-C6-C7 170°; C12-C13-C14-O15 133°; C13-C14-O16-H33 -180°; hydrogen bond N10-H···N2 2.12 Å | 6.8
5: C1-N2-C3-C4 174°; N2-C3-C4-O5 -144°; C3-C4-C6-C7 173°; C12-C13-C14-O15 -149°; C13-C14-O16-H33 178°; hydrogen bond N10-H···N2 2.17 Å | 6.9

C=CCS(=O)(=O)CSc1onnc1C(C)=O

1: C1-C2-C3-S4 116°; C2-C3-S4-O5 -175°; C3-S4-C7-S8 -59°; S4-C7-S8-C9 -83°; C7-S8-C9-O10 -14° | 0.0
2: C1-C2-C3-S4 -116°; C2-C3-S4-O5 -53°; C3-S4-C7-S8 57°; S4-C7-S8-C9 67°; C7-S8-C9-O10 -138° | 2.2
3: C1-C2-C3-S4 -116°; C2-C3-S4-O5 -54°; C3-S4-C7-S8 65°; S4-C7-S8-C9 -131°; C7-S8-C9-O10 -6° | 2.8
4: C1-C2-C3-S4 -83°; C2-C3-S4-O5 -165°; C3-S4-C7-S8 -55°; S4-C7-S8-C9 -65°; C7-S8-C9-O10 135° | 8.5
5: C1-C2-C3-S4 127°; C2-C3-S4-O5 50°; C3-S4-C7-S8 -65°; S4-C7-S8-C9 107°; C7-S8-C9-O10 -133° | 9.4

CS(=O)(=O)c1cnccc1Cl

1: C1-S2-C5-C6 -113° | 0.0
2: C1-S2-C5-C6 0° | 15.3

Cc1cccc(C=O)c1OC(F)(F)F

1: C5-C6-C7-O8 8°; C6-C9-O10-C11 90°; C9-O10-C11-F12 -62° | 0.0
2: C5-C6-C7-O8 -1°; C6-C9-O10-C11 -100°; C9-O10-C11-F12 132° | 7.1
3: C5-C6-C7-O8 -175°; C6-C9-O10-C11 89°; C9-O10-C11-F12 73° | 9.9